Reaction thermochemistry, calculated (isolated molecules, 298.15 K, ±1.8 to 4 kJ/mol)

| reaction | type | ΔH (kJ/mol) | Gibbs energy of reaction (kJ/mol) |
| --- | --- | --- | --- |
| CC(C)(C)CNS(=O)(=O)c1cccc(F)c1 + ClCl ⇌ CC(C)(C)CNS(=O)(=O)c1cc(F)cc(Cl)c1 + Cl | chlorination of the aromatic ring | -116.6 | -113.7 |
| CC(C)(C)CNS(=O)(=O)c1cccc(F)c1 + ClCl ⇌ CC(C)(CCl)CNS(=O)(=O)c1cccc(F)c1 + Cl | chlorination of a saturated carbon | -121.7 | -117.0 |
| CCC(C)F + ClCl ⇌ CCC(F)CCl + Cl | chlorination of a saturated carbon | -111.9 | -110.3 |
| CCC(C)F + C ⇌ CC + CC(C)F | exchange of groups with methane | 10.9 | 7.7 |
| NCOB(O)C1(Cl)CCCCCCS1 + OO ⇌ NCOB(O)C1(Cl)CCCCCCS1=O + O | oxidation of the sulfur atom with hydrogen peroxide | -217.9 | -210.2 |
| NCOB(O)C1(Cl)CCCCCCS1 ⇌ NCOB(O)C1=CCCCCCS1 + Cl | loss of hydrogen chloride | 41.9 | -5.3 |
| C=CC=COC(C=C)S(C)(=O)=O + Cl ⇌ C=CC(Cl)COC(C=C)S(C)(=O)=O | addition of hydrogen chloride to the C=C bond | -36.8 | 9.5 |
| C=CC=COC(C=C)S(C)(=O)=O + [H][H] ⇌ C=CC(OC=CCC)S(C)(=O)=O | hydrogenation of the C=C bond | -102.5 | -65.4 |
| O=C(O)c1nc(C2CC2)co1 + ClCl ⇌ O=C(O)c1nc(C2(Cl)CC2)co1 + Cl | chlorination of a saturated carbon | -118.8 | -115.4 |
| O=C(O)c1nc(C2CC2)co1 + CN ⇌ CNC(=O)c1nc(C2CC2)co1 + O | condensation of the acid with methylamine | -43.4 | -41.9 |
| C#CCCS(=O)(=O)C=C + C ⇌ C#CCC + C=CS(C)(=O)=O | exchange of groups with methane | 9.8 | 1.6 |
| C#CCCS(=O)(=O)C=C + Cl ⇌ C#CCCS(=O)(=O)C(C)Cl | addition of hydrogen chloride to the C=C bond | -66.7 | -21.4 |
| CC(=O)NCSCBr + N ⇌ CC(=O)NCSCN + Br | exchange of bromine for amino | 12.1 | 13.6 |
| CC(=O)NCSCBr + O ⇌ CC(=O)O + NCSCBr | hydrolysis of the C(=O)-N bond | 21.1 | 13.2 |
| O=C(O)c1cccc(C(=O)OCS)c1 + CO ⇌ COC(=O)c1cccc(C(=O)OCS)c1 + O | esterification with methanol | -21.5 | -16.3 |
| O=C(O)c1cccc(C(=O)OCS)c1 + O ⇌ O=C(O)c1cccc(C(=O)O)c1 + OCS | hydrolysis of the C(=O)-O bond | 13.9 | 7.3 |